## Conformers (computed, gas phase, atoms numbered as in the SMILES, hydrogens last, machine-learned potential, ±0.4 kJ/mol)

### C#CC[C@H](Br)P(C)C

| conformer | shape | ΔE (kJ/mol) |
| --- | --- | --- |
| 1 | C2-C3-C4-Br5 -64°; C3-C4-P6-C7 176° | 0.00 |
| 2 | C2-C3-C4-Br5 -170°; C3-C4-P6-C7 71° | 0.82 |
| 3 | C2-C3-C4-Br5 66°; C3-C4-P6-C7 -174° | 1.03 |
| 4 | C2-C3-C4-Br5 -66°; C3-C4-P6-C7 -73° | 4.15 |
| 5 | C2-C3-C4-Br5 -163°; C3-C4-P6-C7 -175° | 5.34 |

### C#CC[C@H](Br)[S@](C)=O

| conformer | shape | ΔE (kJ/mol) |
| --- | --- | --- |
| 1 | C2-C3-C4-Br5 -72°; C3-C4-S6-C7 57° | 0.00 |
| 2 | C2-C3-C4-Br5 -171°; C3-C4-S6-C7 177° | 2.23 |
| 3 | C2-C3-C4-Br5 45°; C3-C4-S6-C7 62° | 3.26 |
| 4 | C2-C3-C4-Br5 -66°; C3-C4-S6-C7 177° | 4.27 |
| 5 | C2-C3-C4-Br5 -180°; C3-C4-S6-C7 41° | 12.96 |

### C#CC[C@H](Br)[Si](C)(C)C

| conformer | shape | ΔE (kJ/mol) |
| --- | --- | --- |
| 1 | C2-C3-C4-Br5 -168°; C3-C4-Si6-C7 178° | 0.00 |
| 2 | C2-C3-C4-Br5 -64°; C3-C4-Si6-C7 -180° | 1.29 |

### C#CC[C@H](Br)c1ccc(C(F)(F)F)cc1

| conformer | shape | ΔE (kJ/mol) |
| --- | --- | --- |
| 1 | C2-C3-C4-Br5 -175°; C3-C4-C6-C7 -118°; C8-C9-C10-F11 -97° | 0.00 |
| 2 | C2-C3-C4-Br5 -63°; C3-C4-C6-C7 60°; C8-C9-C10-F11 -39° | 3.63 |
| 3 | C2-C3-C4-Br5 65°; C3-C4-C6-C7 -98°; C8-C9-C10-F11 -79° | 5.21 |